**Calculated deprotonation enthalpies of C#Cc1ccc2cccc(C(=O)O)c2c1 (isolated molecules, 298.15 K, machine-learned potential, ±0.6 kcal/mol)**

ion formed,atom,deprotonation enthalpy (kcal/mol)
C#Cc1ccc2cccc(C(=O)[O-])c2c1,O,335.5
[C-]#Cc1ccc2cccc(C(=O)O)c2c1,C,367.0